## Isomers, computed (gas phase, 298.15 K)

### C9H13N4O3P (±3 kJ/mol)

| isomer | relative enthalpy (kJ/mol) |
| --- | --- |
| CC[P@](C)O/N=C/c1ncc(N)c(C(=O)O)n1 | 0 |
| CC(=O)c1nnc(P(C)C)c(NO)c1C(N)=O | 141 |
| COC[P@](C)N(C(C)=O)c1cc(C=O)nnn1 | 181 |

### C9H16FNS2 (±1 kJ/mol)

| isomer | relative enthalpy (kJ/mol) |
| --- | --- |
| NC[C@H]1C[C@H](F)[C@@H]2CCSC[C@H]2S1 | 0 |
| NC[C@H]1C[C@H](F)[C@@H]2CCSC[C@@H]2S1 | 10 |
| NC[C@H]1C[C@@H](F)[C@H]2CCSC[C@H]2S1 | 10 |
| NC[C@H]1C[C@H](F)[C@H]2CCSC[C@@H]2S1 | 15 |

### C7H16N2O2 (±0.9 kJ/mol)

| isomer | relative enthalpy (kJ/mol) |
| --- | --- |
| COCC/C(=N\CCN)OC | 0 |
| COCC/C(=N/CCN)OC | 18 |

### C6H9F3N2O2 (±2 kJ/mol)

| isomer | relative enthalpy (kJ/mol) |
| --- | --- |
| CC(=O)NCNC(=O)CC(F)(F)F | 0 |
| CO/C(CC(N)=O)=N/CC(F)(F)F | 96 |
| CO/C(CC(F)(F)F)=N/CC(N)=O | 96 |
| C/N=C(/CNC(C)=O)OC(F)(F)F | 108 |

### C10H9NO3S (±3 kJ/mol)

| isomer | relative enthalpy (kJ/mol) |
| --- | --- |
| CS(=O)(=O)C(=O)Cc1ccc(C#N)cc1 | 0 |
| CC(=O)CC(=S)c1ccc([N+](=O)[O-])cc1 | 218 |
| CC(=O)C(=S)Cc1ccc([N+](=O)[O-])cc1 | 226 |
| CSCC(=C=O)c1ccc([N+](=O)[O-])cc1 | 257 |

### C9H16ClN3O3S (±3 kJ/mol)

| isomer | relative enthalpy (kJ/mol) |
| --- | --- |
| CNCC(=O)N[C@]1(NC)SC[C@H](C(=O)O)[C@@H]1Cl | 0 |
| NCN[C@]1(C(=O)CC(=O)Cl)CNCS[C@H]1CO | 129 |

### C14H27NO2 (±1.1 kJ/mol)

| isomer | relative enthalpy (kJ/mol) |
| --- | --- |
| N[C@H](O)[C@H]1CCCC[C@@H]1OC1CCCCCC1 | 0 |
| N[C@H](O)[C@@H]1CCCC[C@H]1OC1CCCCCC1 | 3 |
| N[C@H](O)[C@@H]1CCCC[C@@H]1OC1CCCCCC1 | 4 |
| N[C@H](O)[C@H]1CCCC[C@H]1OC1CCCCCC1 | 11 |

### C7H10ClF2N (±0.9 kJ/mol)

| isomer | relative enthalpy (kJ/mol) |
| --- | --- |
| FC(F)/C=C/[C@H]1CCN[C@H]1Cl | 0 |
| FC(F)/C=C/[C@H]1CCN[C@@H]1Cl | 4 |
| FC(F)/C=C\[C@H]1CCN[C@H]1Cl | 10 |
| FC(F)/C=C\[C@H]1CCN[C@@H]1Cl | 10 |